# Bond lengths and angles of OB(O)Nc1cccc2ccnnc12 (computed, gas phase, atoms numbered as in the SMILES, hydrogens last)

bond: length (Å)
- O1-B2: 1.366
- B2-O3: 1.372
- B2-N4: 1.425
- N4-C5: 1.385
- C5:C6: 1.378
- C6:C7: 1.413
- C7:C8: 1.370
- C8:C9: 1.414
- C9:C10: 1.403
- C10:C11: 1.372
- C11:N12: 1.356
- N12:N13: 1.303
- N13:C14: 1.356
- C14:C5: 1.435
- C14:C9: 1.413

angle: value (degrees)
- O1-B2-O3: 117.7
- O1-B2-N4: 120.7
- O3-B2-N4: 121.5
- B2-N4-C5: 130.7
- N4-C5-C6: 125.4
- N4-C5-C14: 116.5
- C6-C5-C14: 118.1
- C5-C6-C7: 120.5
- C6-C7-C8: 122.3
- C7-C8-C9: 118.7
- C8-C9-C10: 124.9
- C8-C9-C14: 119.8
- C10-C9-C14: 115.3
- C9-C10-C11: 118.2